Electron affinities of radicals (computed, gas phase, 298.15 K, ±0.6 kcal/mol)

radical                  anion                     electron affinity (kcal/mol)
O=Cc1cccc(C(=O)[N]CS)c1  O=Cc1cccc(C(=O)[N-]CS)c1  81.6
O=Cc1cccc(C(=O)NC[S])c1  O=Cc1cccc(C(=O)NC[S-])c1  63.9